# Geometry (calculated, isolated molecules, Å, at the energy minimum)

42
C18H19N3O2
C -0.40 0.40 -2.02
H 2.03 2.89 3.47
H 0.58 -4.34 -5.35
H 0.04 -3.36 -1.62
H 0.03 1.42 -6.63
C -0.78 -0.22 4.06
C 0.23 -2.50 -4.26
C 0.00 -1.75 -3.07
C 0.11 -0.42 -5.46
C 1.08 1.42 4.73
H -0.52 1.47 -2.11
H 1.63 1.39 2.65
H -0.85 1.59 0.31
H -1.51 0.13 4.80
H -1.74 2.10 3.89
N -0.10 0.30 -4.38
O 0.46 -4.73 -3.38
C 0.44 -3.97 -4.32
C 1.26 2.12 3.38
H -0.19 3.72 3.35
H 1.33 -0.56 3.93
C -0.47 -0.23 -0.79
C -0.08 -2.30 -1.76
C 0.17 0.34 -6.74
O 0.35 -0.19 -7.81
H 2.03 1.43 5.26
C -0.71 0.52 0.42
H -1.98 2.22 2.15
C 0.01 2.79 2.81
N -0.31 -1.59 -0.68
H 0.38 1.98 5.35
N -1.04 0.50 2.82
H 0.69 -0.53 5.57
H 0.19 3.06 1.78
C 0.29 -1.82 -5.45
H -0.58 -1.15 1.68
C -1.26 1.93 2.92
H -0.98 -1.27 3.88
H 0.46 -2.33 -6.39
C -0.76 -0.08 1.63
C -0.16 -0.35 -3.18
C 0.63 -0.04 4.60

Structure: O=Cc1cc(C=O)c2cnc(/C=C/N3CCCCCC3)cc2n1

36
C14H20ClN
C 1.78 -1.88 -3.94
C -0.42 -0.19 -4.06
H -1.20 -0.64 2.04
H -1.37 1.98 4.71
C 0.27 -0.32 -2.86
H -0.56 -0.78 -6.13
C 1.37 -1.18 -2.81
H 0.91 2.63 3.93
H 0.57 0.48 5.18
N -0.10 -0.32 -0.43
C 1.08 -1.72 -5.13
H -0.85 -2.09 0.39
C 0.40 -0.03 4.23
H 0.56 1.30 -1.51
H 0.76 1.24 0.62
C -1.53 1.47 3.76
H 1.35 -0.42 3.87
C -0.49 0.18 1.93
C -0.13 0.47 -1.65
C -0.21 0.94 3.20
H 1.72 1.76 2.63
H -2.24 0.66 3.92
H -1.28 0.46 -4.11
H 0.35 2.82 2.27
C 0.75 2.10 2.99
C -1.10 -1.37 -0.39
Cl 1.58 -2.60 -6.54
C -0.02 -0.88 -5.20
H -1.13 0.90 -1.81
H -0.27 -0.87 4.41
H -1.98 2.18 3.06
C 0.07 0.42 0.74
H -2.10 -0.97 -0.18
H -1.11 -1.89 -1.34
H 2.63 -2.55 -3.90
H 1.90 -1.30 -1.88

Structure: CN(/C=C/C(C)(C)C)Cc1ccc(Cl)cc1

36
C14H20ClN
C 2.02 -1.94 -1.99
C 2.68 -1.69 -3.19
C 0.56 1.24 3.03
H 3.43 -2.36 -3.57
H -0.04 0.73 -1.89
H -1.84 -0.29 3.10
H 0.49 -2.41 0.06
H -1.24 1.92 0.16
C -1.82 -1.71 -1.02
Cl 3.14 -0.23 -5.42
H 1.12 1.20 -4.04
C 0.40 -1.33 -0.17
C 2.34 -0.55 -3.91
H 1.02 2.22 3.13
N -1.00 -0.90 -0.13
H 2.27 -2.83 -1.43
H 0.33 0.86 4.03
C -0.71 1.34 2.18
C 1.05 -1.07 -1.50
H -1.84 -2.76 -0.72
C 0.73 0.07 -2.25
H -2.60 2.42 2.29
H -2.09 -1.83 1.44
H -1.96 1.94 3.86
H 0.42 1.34 0.32
H -2.84 -1.33 -1.02
H -1.22 3.29 2.99
C 1.37 0.33 -3.45
C -1.68 2.30 2.87
H 1.28 0.57 2.57
C -0.37 1.91 0.81
C -1.52 -0.93 1.19
H -0.01 2.93 0.93
H -1.43 -1.65 -2.04
C -1.38 -0.01 2.15
H 0.93 -0.80 0.61

Structure: CN(/C=C\C(C)(C)C)Cc1ccc(Cl)cc1

26
C10H14OS
C 3.37 -0.16 2.51
H 3.57 0.90 2.41
H 1.46 -1.46 -0.66
C 1.53 -0.15 1.03
H -0.26 0.77 -3.10
C -0.30 -0.22 -0.54
C -1.19 0.26 -2.84
H -1.91 1.15 -0.13
H -0.25 -1.54 -2.19
S -1.10 2.57 2.29
H -2.19 2.72 1.54
H -2.08 -2.31 -0.69
C 0.93 -0.68 -0.12
H 2.76 -0.33 3.40
O 2.74 -0.68 1.36
C -2.25 -1.53 -1.43
C -0.95 -0.81 -1.78
H 4.31 -0.70 2.61
C -0.95 0.78 0.19
H 1.35 1.27 2.64
C 0.90 0.84 1.76
H -2.67 -2.00 -2.32
H -1.61 -0.18 -3.74
H -1.89 1.02 -2.48
C -0.35 1.31 1.32
H -2.98 -0.83 -1.03

Structure: COc1cc(S)cc(C(C)C)c1

20
C6H10N2OSi
C -1.01 0.26 -0.47
H 2.01 -1.01 3.11
Si -0.94 1.58 -3.14
N 0.67 -1.22 -0.73
H -1.41 -1.58 1.72
H -2.25 1.23 -3.71
H 0.11 1.43 -4.17
C 0.10 -0.31 2.50
H 0.24 -2.24 1.55
H -0.97 2.97 -2.66
C -0.49 0.44 -1.75
C -0.38 -1.34 1.49
C -0.26 -0.78 0.11
N 0.51 -0.48 -1.84
H 2.04 -0.06 1.63
C 1.59 -0.13 2.62
H 1.81 0.75 3.21
H 1.11 -0.65 -2.62
H -1.82 0.81 -0.02
O -0.69 0.33 3.16

Structure: CC(=O)Cc1cc([SiH3])[nH]n1

21
C10H7ClO3
H 1.44 -1.37 1.18
C 0.11 -0.59 -0.30
C -1.76 1.87 2.49
H 0.50 -0.01 3.03
C 2.26 -2.08 -2.84
C -1.44 1.00 0.43
H 1.53 -2.05 -3.65
C -0.96 0.94 1.74
O 2.51 -0.19 -1.37
C 0.62 -0.70 1.00
O 0.61 -1.41 -1.30
H -1.32 0.32 -1.63
H -1.70 2.12 3.53
C -0.93 0.25 -0.62
O -2.46 1.90 0.33
H 3.24 -1.83 -3.20
C 0.09 0.07 2.03
Cl -3.83 3.57 1.77
C -2.62 2.40 1.59
C 1.86 -1.11 -1.77
H 2.25 -3.09 -2.43

Structure: CC(=O)Oc1ccc2cc(Cl)oc2c1